**Bond dissociation enthalpy by substituent (computed, gas phase, 298.15 K, machine-learned potential, ±2 kJ/mol)**

| substituent | molecule | product | bond dissociation enthalpy (kJ/mol) |
| --- | --- | --- | --- |
| ethynyl | C#CC(O)(CCC(=O)O)OC | C#C[C](CCC(=O)O)OC + [OH] | 356 |
| silyl | COC(O)([SiH3])CCC(=O)O | CO[C]([SiH3])CCC(=O)O + [OH] | 381 |
| 4-methoxyphenyl | COc1ccc(C(O)(CCC(=O)O)OC)cc1 | CO[C](CCC(=O)O)c1ccc(OC)cc1 + [OH] | 385 |
| 4-fluorophenyl | COC(O)(CCC(=O)O)c1ccc(F)cc1 | CO[C](CCC(=O)O)c1ccc(F)cc1 + [OH] | 391 |
| methylthio | COC(O)(CCC(=O)O)SC | CO[C](CCC(=O)O)SC + [OH] | 405 |
| H | COC(O)CCC(=O)O | CO[CH]CCC(=O)O + [OH] | 422 |

| substituent | molecule | product | bond dissociation enthalpy (kJ/mol) |
| --- | --- | --- | --- |
| methylthio | methylthiobenzene, CSc1ccccc1 | CSc1c[c]ccc1 + [H] | 466 |
| isopropenyl | isopropenylbenzene, C=C(C)c1ccccc1 | C=C(C)c1c[c]ccc1 + [H] | 469 |
| dimethylamino | dimethylaminobenzene, CN(C)c1ccccc1 | CN(C)c1c[c]ccc1 + [H] | 469 |
| trimethylsilyl | trimethylsilylbenzene, C[Si](C)(C)c1ccccc1 | C[Si](C)(C)c1c[c]ccc1 + [H] | 469 |
| dimethylphosphino | dimethylphosphinobenzene, CP(C)c1ccccc1 | CP(C)c1c[c]ccc1 + [H] | 469 |
| tert-butyl | tert-butylbenzene, CC(C)(C)c1ccccc1 | CC(C)(C)c1c[c]ccc1 + [H] | 470 |
| cyanomethyl | cyanomethylbenzene, N#CCc1ccccc1 | N#CCc1c[c]ccc1 + [H] | 470 |
| isopropyl | isopropylbenzene, CC(C)c1ccccc1 | CC(C)c1c[c]ccc1 + [H] | 470 |
| methoxy | anisole, COc1ccccc1 | COc1c[c]ccc1 + [H] | 470 |
| benzyl | benzylbenzene, c1ccc(Cc2ccccc2)cc1 | [c]1cccc(Cc2ccccc2)c1 + [H] | 470 |
| dihydroxyboryl | dihydroxyborylbenzene, OB(O)c1ccccc1 | OB(O)c1c[c]ccc1 + [H] | 470 |
| methyl | toluene, Cc1ccccc1 | Cc1c[c]ccc1 + [H] | 470 |
| ethyl | ethylbenzene, CCc1ccccc1 | CCc1c[c]ccc1 + [H] | 470 |
| 4-aminophenyl | (4-aminophenyl)benzene, Nc1ccc(-c2ccccc2)cc1 | Nc1ccc(-c2c[c]ccc2)cc1 + [H] | 470 |
| 4-methylphenyl | (4-methylphenyl)benzene, Cc1ccc(-c2ccccc2)cc1 | Cc1ccc(-c2c[c]ccc2)cc1 + [H] | 471 |
| 4-methoxyphenyl | (4-methoxyphenyl)benzene, COc1ccc(-c2ccccc2)cc1 | COc1ccc(-c2c[c]ccc2)cc1 + [H] | 471 |
| methoxymethyl | methoxymethylbenzene, COCc1ccccc1 | COCc1c[c]ccc1 + [H] | 471 |
| vinyl | styrene, C=Cc1ccccc1 | C=Cc1c[c]ccc1 + [H] | 471 |
| 2-hydroxyethyl | (2-hydroxyethyl)benzene, OCCc1ccccc1 | OCCc1c[c]ccc1 + [H] | 471 |
| diazomethyl | diazomethylbenzene, [N-]=[N+]=Cc1ccccc1 | [N-]=[N+]=Cc1c[c]ccc1 + [H] | 471 |
| phenyl | biphenyl, c1ccc(-c2ccccc2)cc1 | [c]1cccc(-c2ccccc2)c1 + [H] | 471 |
| hydroxy | phenol, Oc1ccccc1 | Oc1c[c]ccc1 + [H] | 471 |
| oxiranyl | oxiranylbenzene, c1ccc(C2CO2)cc1 | [c]1cccc(C2CO2)c1 + [H] | 471 |
| 2-furyl | (2-furyl)benzene, c1ccc(-c2ccco2)cc1 | [c]1cccc(-c2ccco2)c1 + [H] | 471 |
| propynyl | propynylbenzene, CC#Cc1ccccc1 | CC#Cc1c[c]ccc1 + [H] | 471 |
| 4-chlorophenyl | (4-chlorophenyl)benzene, Clc1ccc(-c2ccccc2)cc1 | Clc1ccc(-c2c[c]ccc2)cc1 + [H] | 471 |
| acetyl | acetophenone, CC(=O)c1ccccc1 | CC(=O)c1c[c]ccc1 + [H] | 472 |
| 4-pyridyl | (4-pyridyl)benzene, c1ccc(-c2ccncc2)cc1 | [c]1cccc(-c2ccncc2)c1 + [H] | 472 |
| dimethoxyphosphoryloxy | dimethoxyphosphoryloxybenzene, COP(=O)(OC)Oc1ccccc1 | COP(=O)(OC)Oc1c[c]ccc1 + [H] | 472 |
| carbamoyl | carbamoylbenzene, NC(=O)c1ccccc1 | NC(=O)c1c[c]ccc1 + [H] | 472 |
| 4-cyanophenyl | (4-cyanophenyl)benzene, N#Cc1ccc(-c2ccccc2)cc1 | N#Cc1ccc(-c2c[c]ccc2)cc1 + [H] | 472 |
| 4-nitrophenyl | (4-nitrophenyl)benzene, O=[N+]([O-])c1ccc(-c2ccccc2)cc1 | O=[N+]([O-])c1ccc(-c2c[c]ccc2)cc1 + [H] | 472 |
| phosphono | phosphonobenzene, O=P(O)(O)c1ccccc1 | O=P(O)(O)c1c[c]ccc1 + [H] | 473 |
| difluoromethyl | difluoromethylbenzene, FC(F)c1ccccc1 | FC(F)c1c[c]ccc1 + [H] | 473 |
| nitroamino | nitroaminobenzene, O=[N+]([O-])Nc1ccccc1 | O=[N+]([O-])Nc1c[c]ccc1 + [H] | 474 |
| methylsulfonyl | methylsulfonylbenzene, CS(=O)(=O)c1ccccc1 | CS(=O)(=O)c1c[c]ccc1 + [H] | 474 |
| nitrooxy | nitrooxybenzene, O=[N+]([O-])Oc1ccccc1 | O=[N+]([O-])Oc1c[c]ccc1 + [H] | 474 |
| peroxycarboxy | peroxycarboxybenzene, O=C(OO)c1ccccc1 | O=C(OO)c1c[c]ccc1 + [H] | 474 |
| sulfooxy | sulfooxybenzene, O=S(=O)(O)Oc1ccccc1 | O=S(=O)(O)Oc1c[c]ccc1 + [H] | 474 |
| trifluoromethyl | trifluoromethylbenzene, FC(F)(F)c1ccccc1 | FC(F)(F)c1c[c]ccc1 + [H] | 474 |